Reaction thermochemistry, calculated (gas phase, 298.15 K, from a machine-learned potential, ±0.5 kcal/mol)

reaction: type; heat of reaction (kcal/mol); ΔG (kcal/mol)
- C=COCS(C)(=O)=O + hydrogen ([H][H]) → CCOCS(C)(=O)=O: hydrogenation of the C=C bond; -29.9; -21.2
- C=COCS(C)(=O)=O + water (O) → CS(=O)(=O)COCCO: addition of water to the C=C bond; -9.4; 2.8